Bonds broken and formed, calculated (isolated molecules, 298.15 K, bond dissociation enthalpies in kJ/mol, from a machine-learned potential, ±3 kJ/mol)

CCc1ccc2cccc(C(=O)O)c2c1 + CCl → CC(C)c1ccc2cccc(C(=O)O)c2c1 + Cl
Broken: C-H in CCc1ccc2cccc(C(=O)O)c2c1 366.6, C-Cl in CCl 349.7
Formed: C-C in CC(C)c1ccc2cccc(C(=O)O)c2c1 321.7, H-Cl in Cl 431.1
ΔH = 716.3 - 752.8 = -36.5 kJ/mol

CCc1ccc2cccc(C(=O)OC)c2c1 + Cl → CCCl + COC(=O)c1cccc2ccccc12
Broken: C-C in CCc1ccc2cccc(C(=O)OC)c2c1 428.9, Cl-H in Cl 431.1
Formed: C-Cl in CCCl 354.2, C-H in COC(=O)c1cccc2ccccc12 470.8
ΔH = 860.0 - 825.0 = 35.0 kJ/mol

CCc1ccc2cccc(C(C)=O)c2c1 + Br → CCBr + CC(=O)c1cccc2ccccc12
Broken: C-C in CCc1ccc2cccc(C(C)=O)c2c1 428.8, Br-H in Br 364.7
Formed: C-Br in CCBr 296.5, C-H in CC(=O)c1cccc2ccccc12 470.7
ΔH = 793.5 - 767.2 = 26.3 kJ/mol

CCc1ccc2cccc(C(C)C)c2c1 + [H][H] → CC(C)c1cccc2ccccc12 + CC
Broken: C-C in CCc1ccc2cccc(C(C)C)c2c1 428.4, H-H in [H][H] 435.4
Formed: C-H in CC(C)c1cccc2ccccc12 470.9, C-H in CC 422.8
ΔH = 863.8 - 893.7 = -29.9 kJ/mol

CCc1ccc2cccc(C(F)(F)F)c2c1 + ClCl → Cl + FC(F)(F)c1cccc2ccc(CCCl)cc12
Broken: H-C in CCc1ccc2cccc(C(F)(F)F)c2c1 425.3, Cl-Cl in ClCl 242.0
Formed: H-Cl in Cl 431.1, C-Cl in FC(F)(F)c1cccc2ccc(CCCl)cc12 355.3
ΔH = 667.3 - 786.4 = -119.1 kJ/mol

CCc1ccc2cccc(C(N)=O)c2c1 + BrBr → Br + CC(Br)c1ccc2cccc(C(N)=O)c2c1
Broken: H-C in CCc1ccc2cccc(C(N)=O)c2c1 363.5, Br-Br in BrBr 192.5
Formed: H-Br in Br 364.7, C-Br in CC(Br)c1ccc2cccc(C(N)=O)c2c1 245.6
ΔH = 556.0 - 610.3 = -54.3 kJ/mol

CCc1ccc2cccc(CC)c2c1 + ClCl → Cl + CCc1ccc2cccc(CCCl)c2c1
Broken: H-C in CCc1ccc2cccc(CC)c2c1 423.7, Cl-Cl in ClCl 242.0
Formed: H-Cl in Cl 431.1, C-Cl in CCc1ccc2cccc(CCCl)c2c1 356.5
ΔH = 665.7 - 787.6 = -121.9 kJ/mol

CCc1ccc2cccc(N)c2c1 + S → NS + CCc1ccc2ccccc2c1
Broken: N-C in CCc1ccc2cccc(N)c2c1 434.4, S-H in S 380.5
Formed: N-S in NS 278.6, C-H in CCc1ccc2ccccc2c1 472.8
ΔH = 814.9 - 751.4 = 63.5 kJ/mol